# Bonds broken and formed (computed, isolated molecules, 298.15 K, bond dissociation enthalpies in kJ/mol, ±2 kJ/mol)

CSCc1cnoc1 + CCl → C + ClCSCc1cnoc1
Broken: H-C in CSCc1cnoc1 395.4, C-Cl in CCl 349.7
Formed: H-C in C 438.0, C-Cl in ClCSCc1cnoc1 324.3
ΔH = 745.1 - 762.3 = -17.2 kJ/mol

COc1csc2ccc(S(N)(=O)=O)nc12 + ClCl → Cl + COc1csc2cc(Cl)c(S(N)(=O)=O)nc12
Broken: H-C in COc1csc2ccc(S(N)(=O)=O)nc12 485.5, Cl-Cl in ClCl 242.0
Formed: H-Cl in Cl 431.1, C-Cl in COc1csc2cc(Cl)c(S(N)(=O)=O)nc12 397.4
ΔH = 727.5 - 828.5 = -101.0 kJ/mol

CC#C[SiH2]OCNC(C)=O + C → COCNC(C)=O + CC#C[SiH3]
Broken: O-Si in CC#C[SiH2]OCNC(C)=O 474.5, C-H in C 438.0
Formed: O-C in COCNC(C)=O 353.2, Si-H in CC#C[SiH3] 379.9
ΔH = 912.5 - 733.1 = 179.4 kJ/mol

NNC1CCC(S(=O)(=O)Nc2ccccc2)CC1 + Cl → NNC1CCC(S(=O)(=O)Nc2ccccc2)CC1Cl + [H][H]
Broken: C-H in NNC1CCC(S(=O)(=O)Nc2ccccc2)CC1 419.3, Cl-H in Cl 431.1
Formed: C-Cl in NNC1CCC(S(=O)(=O)Nc2ccccc2)CC1Cl 359.9, H-H in [H][H] 435.4
ΔH = 850.4 - 795.3 = 55.1 kJ/mol